# Calculated electron affinities of radicals (gas phase, 298.15 K, machine-learned potential, ±2 kJ/mol)

radical: anion | electron affinity (kJ/mol)
CN(C)C(C)(C)C[O]: CN(C)C(C)(C)C[O-] | 180
CN(c1cnsn1)C([NH])C(F)F: CN(c1cnsn1)C([NH-])C(F)F | 220
C=CC1=CC=C(SC)[N]1: C=Cc1ccc(SC)[n-]1 | 211